Computed molecules in contact (gas phase, best geometry found, against the relaxed molecules far apart, ±0.4 kJ/mol)

pair	interaction energy (kJ/mol)
BrC1=CCCC1 with N	-14